Calculated reaction enthalpies from bond strengths (gas phase, 298.15 K, bond dissociation enthalpies in kcal/mol, ±0.4 kcal/mol)

N#CCCC=S + Br -> N#CCCBr + C=S
Broken: C-C in N#CCCC=S 84.6, Br-H in Br 87.2
Formed: C-Br in N#CCCBr 70.2, C-H in C=S 92.0
ΔH = 171.8 - 162.2 = 9.6 kcal/mol